# Reaction thermochemistry (computed, isolated molecules, 298.15 K, ±0.8 kcal/mol)

reaction: type | heat of reaction (kcal/mol)
[N-]=[N+]=CC(=O)Cc1ccc([N+](=O)[O-])cc1 + water, O = [N-]=[N+]=CC(O)(O)Cc1ccc([N+](=O)[O-])cc1: hydration of the carbonyl group | 2.7
[N-]=[N+]=CC(=O)Cc1ccc([N+](=O)[O-])cc1 + hydroxylamine, NO = [N-]=[N+]=CC(Cc1ccc([N+](=O)[O-])cc1)=NO + water, O: oxime formation | -9.2
[N-]=[N+]=CC(=O)Cc1ccc([N+](=O)[O-])cc1 + chlorine, ClCl = [N-]=[N+]=CC(=O)C(Cl)c1ccc([N+](=O)[O-])cc1 + hydrogen chloride, Cl: chlorination of a saturated carbon | -23.6
[N-]=[N+]=CC(=O)Cc1ccc([N+](=O)[O-])cc1 + water, O = O=C(CO)Cc1ccc([N+](=O)[O-])cc1 + nitrogen, N#N: exchange of diazo nitrogen for water | -49.8
FC(F)C(Br)Cc1ccncc1 + chlorine, ClCl = FC(F)(Cl)C(Br)Cc1ccncc1 + hydrogen chloride, Cl: chlorination of a saturated carbon | -28.1
FC(F)C(Br)Cc1ccncc1 + nitric acid, O[N+](=O)[O-] = O=[N+]([O-])c1cc(CC(Br)C(F)F)ccn1 + water, O: nitration of the aromatic ring with nitric acid | -28.6
FC(F)C(Br)Cc1ccncc1 + chlorine, ClCl = FC(F)C(Br)Cc1ccnc(Cl)c1 + hydrogen chloride, Cl: chlorination of the aromatic ring | -30.7
FC(F)C(Br)Cc1ccncc1 + hydrogen chloride, Cl = FC(F)C(Cl)Cc1ccncc1 + hydrogen bromide, Br: exchange of bromine for chlorine | 2.0
CS(=O)(=O)CC(=O)Nc1ccccc1 + methane, C = CCS(C)(=O)=O + O=CNc1ccccc1: exchange of groups with methane | 8.7
CS(=O)(=O)CC(=O)Nc1ccccc1 + chlorine, ClCl = O=C(CS(=O)(=O)CCl)Nc1ccccc1 + hydrogen chloride, Cl: chlorination of a saturated carbon | -20.9
CS(=O)(=O)CC(=O)Nc1ccccc1 + chlorine, ClCl = CS(=O)(=O)CC(=O)Nc1cccc(Cl)c1 + hydrogen chloride, Cl: chlorination of the aromatic ring | -29.1
CS(=O)(=O)CC(=O)Nc1ccccc1 + nitric acid, O[N+](=O)[O-] = CS(=O)(=O)CC(=O)Nc1cccc([N+](=O)[O-])c1 + water, O: nitration of the aromatic ring with nitric acid | -29.7
Clc1ccc(C(Br)CC2CC2)cc1 = Clc1ccc(C=CC2CC2)cc1 + hydrogen bromide, Br: loss of hydrogen bromide | 14.7
Clc1ccc(C(Br)CC2CC2)cc1 + hydrogen, [H][H] = CCCCC(Br)c1ccc(Cl)cc1: opening of the three-membered ring with hydrogen | -35.8
Clc1ccc(C(Br)CC2CC2)cc1 + nitric acid, O[N+](=O)[O-] = O=[N+]([O-])c1cc(C(Br)CC2CC2)ccc1Cl + water, O: nitration of the aromatic ring with nitric acid | -23.0
Clc1ccc(C(Br)CC2CC2)cc1 + ammonia, N = NC(CC1CC1)c1ccc(Cl)cc1 + hydrogen bromide, Br: exchange of bromine for amino | 4.3